Computed reaction energies (isolated molecules, 298.15 K, machine-learned potential, ±3 kJ/mol)

| reaction | type | heat of reaction (kJ/mol) | ΔG (kJ/mol) |
| --- | --- | --- | --- |
| COC1CCCCC1SC + chlorine, ClCl → COC1(Cl)CCCCC1SC + hydrogen chloride, Cl | chlorination of a saturated carbon | -139.0 | -132.7 |
| COC1CCCCC1SC + chlorine, ClCl → COC1C(Cl)CCCC1SC + hydrogen chloride, Cl | chlorination of a saturated carbon | -127.8 | -123.5 |
| COC1CCCCC1[N+](=O)[O-] + chlorine, ClCl → O=[N+]([O-])C1CCCCC1OCCl + hydrogen chloride, Cl | chlorination of a saturated carbon | -137.1 | -132.7 |
| COC1CCCCC1[N+](=O)[O-] + chlorine, ClCl → COC1(Cl)CCCCC1[N+](=O)[O-] + hydrogen chloride, Cl | chlorination of a saturated carbon | -130.8 | -123.6 |
| CS(=O)(=O)C1CCCCC1C(=O)O + chlorine, ClCl → CS(=O)(=O)C1CCC(Cl)CC1C(=O)O + hydrogen chloride, Cl | chlorination of a saturated carbon | -129.2 | -127.1 |
| CS(=O)(=O)C1CCCCC1C(=O)O + methanol, CO → COC(=O)C1CCCCC1S(C)(=O)=O + water, O | esterification with methanol | -22.8 | -17.6 |